Calculated geometry and vibrations of CN(C)c1cc(C2CC2)n[nH]1, C8H13N3 (isolated molecules, Å, at the energy minimum)

24
CN(C)c1cc(C2CC2)n[nH]1 C8H13N3
H 0.365 -2.222 -0.821
C -2.179 -2.553 0.005
N -2.109 -1.140 -0.320
H 1.423 2.753 0.349
H 3.281 1.106 -1.472
H -3.152 0.651 -0.112
H -1.052 1.547 0.335
C -0.844 -0.574 -0.250
H 3.467 0.526 0.935
H -4.101 -0.811 0.150
C 3.255 1.556 0.691
C 1.899 1.820 0.087
C -3.135 -0.344 0.325
C 0.967 0.695 -0.112
N 1.407 -0.504 -0.467
C -0.438 0.714 0.047
H -3.207 -2.886 -0.117
H 3.658 2.295 1.366
N 0.282 -1.266 -0.537
H -1.569 -3.135 -0.684
H -1.856 -2.767 1.031
H 3.468 2.884 -1.077
C 3.143 1.905 -0.760
H -2.974 -0.249 1.406

Vibrational wavenumbers, cm⁻¹: 15, 30, 121, 137, 195, 208, 220, 258, 322, 344, 375, 420, 471, 518, 608, 690, 694, 713, 755, 800, 830, 909, 926, 954, 1002, 1046, 1055, 1081, 1083, 1084, 1127, 1130, 1145, 1176, 1190, 1212, 1225, 1242, 1272, 1341, 1374, 1443, 1450, 1465, 1479, 1492, 1500, 1504, 1508, 1520, 1534, 1554, 1631, 2984, 2988, 3090, 3098, 3133, 3142, 3146, 3149, 3181, 3237, 3250, 3273, 3708
Zero-point energy: 129.7 kcal/mol
Entropy at 298.15 K (vibrations below 60 cm^-1 counted as 60): 431.2 J/(mol K)
Rotational constants (GHz): 3.421, 0.563, 0.509